Calculated tautomers (isolated molecules, 298.15 K, ±3 kJ/mol):

{"tautomer_a": "C#Cc1nn[nH]c1OCCC(C)(C)C", "tautomer_b": "C#Cc1n[nH]nc1OCCC(C)(C)C", "delta_h_a_to_b_kj_per_mol": -21.7, "delta_g_a_to_b_kj_per_mol": -24.4, "b_at_equilibrium": ">99"}
{"tautomer_a": "C#Cc1nn[nH]c1OCCC(C)(C)C", "tautomer_b": "C#Cc1[nH]nnc1OCCC(C)(C)C", "delta_h_a_to_b_kj_per_mol": -8.3, "delta_g_a_to_b_kj_per_mol": -11.2, "b_at_equilibrium": 99}
{"tautomer_a": "C#Cc1nnc(C(F)(F)F)[nH]1", "tautomer_b": "C#Cc1n[nH]c(C(F)(F)F)n1", "delta_h_a_to_b_kj_per_mol": -21.4, "delta_g_a_to_b_kj_per_mol": -21.2, "b_at_equilibrium": ">99"}
{"tautomer_a": "C#Cc1nnc(C(F)(F)F)[nH]1", "tautomer_b": "C#Cc1nc(C(F)(F)F)n[nH]1", "delta_h_a_to_b_kj_per_mol": -28.1, "delta_g_a_to_b_kj_per_mol": -27.8, "b_at_equilibrium": ">99"}
{"tautomer_a": "C#Cc1nnc(CNC(C)=O)nc1NC(=O)CC#N", "tautomer_b": "C#Cc1nnc(CN=C(C)O)nc1NC(=O)CC#N", "delta_h_a_to_b_kj_per_mol": 48.1, "delta_g_a_to_b_kj_per_mol": 52.0, "b_at_equilibrium": "<1"}
{"tautomer_a": "C#Cc1nnc(CNC(C)=O)nc1NC(=O)CC#N", "tautomer_b": "C#Cc1nnc(CNC(=C)O)nc1N=C(O)CC#N", "delta_h_a_to_b_kj_per_mol": 135.1, "delta_g_a_to_b_kj_per_mol": 137.2, "b_at_equilibrium": "<1"}
{"tautomer_a": "C#Cc1nnc(CNC(C)=O)nc1NC(=O)CC#N", "tautomer_b": "C#Cc1nnc(CNC(=C)O)nc1NC(=O)CC#N", "delta_h_a_to_b_kj_per_mol": 99.6, "delta_g_a_to_b_kj_per_mol": 102.3, "b_at_equilibrium": "<1"}
{"tautomer_a": "C#Cc1nnc(CNC(C)=O)nc1NC(=O)CC#N", "tautomer_b": "C#Cc1nnc(CNC(C)=O)[nH]c1=NC(O)=CC#N", "delta_h_a_to_b_kj_per_mol": 64.4, "delta_g_a_to_b_kj_per_mol": 65.7, "b_at_equilibrium": "<1"}